A relaxed molecule: computed positions (pm); atoms in the order of the SMILES, hydrogens last

C1: at (30.6, -109.1, -336.4)
O2: at (-9.1, -144.7, -203.2)
C3: at (-94.2, -58.7, -146.5)
O4: at (-134.8, 41.4, -200.0)
C5: at (-129.6, -99.9, -5.6)
C6: at (-280.5, -85.4, 13.6)
O7: at (-365.2, -161.6, -22.2)
O8: at (-307.0, 28.6, 80.8)
C9: at (-185.9, 102.1, 104.6)
C10: at (-73.6, -1.2, 98.0)
C11: at (62.5, 57.2, 69.6)
C12: at (186.0, -35.6, 73.8)
C13: at (265.2, 80.7, 137.4)
C14: at (130.2, 143.3, 178.9)
H15: at (78.5, -11.6, -336.5)
H16: at (-56.3, -106.3, -401.7)
H17: at (99.8, -186.4, -367.7)
H18: at (-99.7, -202.9, 11.2)
H19: at (-175.4, 177.4, 26.5)
H20: at (-195.1, 149.9, 201.7)
H21: at (-69.8, -54.1, 193.7)
H22: at (60.8, 112.8, -24.5)
H23: at (170.6, -116.3, 145.5)
H24: at (221.4, -77.8, -20.0)
H25: at (314.6, 140.9, 61.3)
H26: at (336.5, 56.9, 215.9)
H27: at (100.3, 109.3, 278.3)
H28: at (119.3, 251.3, 173.3)

Bonds of each atom but hydrogen, with their lengths:
C1: O2 143.5, H15 108.6, H16 108.7, H17 108.4
O2: C1 143.5, C3 133.6
C3: O2 133.6, O4 120.5, C5 151.0
O4: C3 120.5
C5: C3 151.0, C6 152.8, C10 153.7, H18 108.6
C6: C5 152.8, O7 119.4, O8 135.0
O7: C6 119.4
O8: C6 135.0, C9 143.6
C9: O8 143.6, C10 152.7, H19 109.0, H20 108.6
C10: C5 153.7, C9 152.7, C11 150.8, H21 109.4
C11: C10 150.8, C12 154.5, C14 154.7, H22 109.3
C12: C11 154.5, C13 154.4, H23 109.0, H24 108.8
C13: C12 154.4, C14 154.5, H25 108.9, H26 108.7
C14: C11 154.7, C13 154.5, H27 109.2, H28 108.7

Double bonds: C3=O4, C6=O7

SMILES: COC(=O)[C@@H]1C(=O)OC[C@@H]1C1CCC1